Enthalpies of isomers, computed (gas phase, 298.15 K)

C5H8F3NO3 (±2 kJ/mol):

| isomer | enthalpy above the lowest of these (kJ/mol) |
| --- | --- |
| NC[C@H](O)C(=O)OCC(F)(F)F | 0.1 |
| O=C(O)[C@H](NCCO)C(F)(F)F | 0.0 |
| CO[C@H](N)C(=O)OCC(F)(F)F | 42.4 |
| NCCOC(=O)[C@H](O)C(F)(F)F | 9.2 |

C12H22N2O4 (±1.2 kJ/mol):

| isomer | enthalpy above the lowest of these (kJ/mol) |
| --- | --- |
| COC(=O)[C@H]1CO[C@@H](CCC[C@H]2CCOCN2)N1 | 1.3 |
| COC(=O)[C@H]1CO[C@H](CCC[C@@H]2CCOCN2)N1 | 11.3 |
| COC(=O)[C@H]1CO[C@@H](CCC[C@@H]2CCOCN2)N1 | 0.0 |
| COC(=O)[C@H]1CO[C@H](CCC[C@H]2CCOCN2)N1 | 5.2 |

C6H11NO2 (±1.7 kJ/mol):

| isomer | enthalpy above the lowest of these (kJ/mol) |
| --- | --- |
| CC(C)[C@](O)(C#N)CO | 43.7 |
| N[C@H](CC(=O)O)C1CC1 | 31.8 |
| COCC[C@](C)(O)C#N | 81.0 |
| C=C(C)[C@H](O)CC(N)=O | 0.0 |
| C=CCC[C@H](O)C(N)=O | 15.8 |
| N#CC[C@H](O)CCCO | 46.1 |
| CC(=O)C[C@H](N)[C@H]1CO1 | 129.0 |
| C=C(C)C[C@H](O)C(N)=O | 1.2 |

C7H10O3 (±0.8 kJ/mol):

| isomer | enthalpy above the lowest of these (kJ/mol) |
| --- | --- |
| C=C(/C=C/OC)OC(C)=O | 0.0 |
| C=C(/C=C\OC)OC(C)=O | 6.3 |